Calculated positions (Å), displacements from the relaxed shape (Å), forces (eV/Å, ±0.009) and work on the way back, half of force times distance (eV), distorted molecules. Atoms in the order of the SMILES, hydrogens last

**NC[C@@H](C(=O)O)c1ccc(C(F)(F)F)cc1**

26
positions, displacements, forces, work
N 2.318 1.281 0.954 0.026 0.018 0.027 -1.608 -1.544 -2.371 0.067
C 1.203 1.375 1.885 0.004 0.007 -0.014 -0.071 -0.927 0.948 0.010
C -0.154 1.540 1.156 -0.013 -0.003 -0.016 0.900 0.689 0.437 0.010
C -0.237 2.842 0.380 -0.005 -0.003 0.004 -1.228 0.481 -0.087 -0.002
O -1.279 3.450 0.283 -0.020 -0.008 0.004 0.224 -0.280 0.178 0.001
O 0.848 3.280 -0.225 -0.045 0.032 0.001 2.259 -1.230 0.176 0.070
C -0.414 0.365 0.295 0.016 0.030 -0.009 -0.568 -1.477 0.220 0.028
C -0.821 -0.831 0.915 0.009 0.022 -0.008 -0.331 -0.676 -0.383 0.007
C -1.071 -2.006 0.157 -0.008 -0.007 -0.024 0.954 2.487 1.496 0.030
C -0.859 -1.925 -1.183 0.041 0.044 0.018 -0.968 -2.436 -2.012 0.092
C -1.115 -3.255 -2.005 -0.004 -0.029 -0.015 -0.066 3.071 1.425 0.055
F -2.175 -3.909 -1.558 -0.004 0.004 -0.006 -0.380 -0.311 0.156 0.000
F -0.073 -4.013 -1.895 -0.019 0.035 0.000 1.558 -1.656 0.286 0.044
F -1.280 -3.010 -3.281 0.021 -0.028 0.008 -0.440 0.253 -1.228 0.013
C -0.480 -0.767 -1.834 0.030 0.029 -0.002 -0.311 -0.518 0.298 0.012
C -0.268 0.366 -1.084 0.009 0.015 -0.003 0.204 0.159 -0.040 -0.002
H 2.278 0.370 0.425 0.027 -0.005 -0.017 -0.107 1.354 0.683 0.011
H 3.205 1.292 1.358 0.014 -0.027 -0.027 1.381 0.263 1.071 0.008
H 1.131 0.475 2.560 0.002 -0.023 0.003 0.003 0.781 -0.567 0.010
H 1.401 2.236 2.512 0.014 -0.007 -0.009 -0.153 0.207 0.178 0.003
H -0.938 1.606 1.903 -0.011 -0.007 -0.022 -0.033 -0.002 0.159 0.002
H 1.630 2.624 -0.008 0.015 0.009 -0.011 -1.305 1.116 -0.290 0.003
H -1.005 -0.888 1.989 -0.030 -0.014 -0.006 0.177 0.244 -0.257 0.004
H -1.328 -2.880 0.687 0.058 0.028 0.019 -0.431 -0.932 0.145 0.024
H -0.418 -0.781 -2.902 -0.020 -0.008 0.004 0.176 0.189 -0.353 0.003
H 0.018 1.255 -1.591 0.006 -0.008 -0.006 0.160 0.693 -0.270 0.001

Sum of the work: 0.504 eV. Energy above the relaxed shape: 0.511 eV

**Cc1ccc(CC(=S)OCCN)cc1**

29
positions, displacements, forces, work
C -0.669 -2.803 -2.854 -0.020 -0.037 0.004 0.892 1.462 -0.332 0.037
C -0.868 -1.566 -2.023 -0.004 -0.021 -0.014 0.743 0.977 -0.220 0.010
C -0.132 -0.361 -2.262 0.003 0.017 -0.015 -0.458 -1.333 0.075 0.013
C -0.338 0.749 -1.454 -0.011 -0.008 0.015 0.675 -0.364 -1.089 0.010
C -1.266 0.716 -0.441 -0.008 -0.040 -0.009 0.428 2.199 0.954 0.050
C -1.399 1.979 0.477 0.028 0.019 0.011 -1.994 -1.780 0.274 0.043
C -0.543 1.787 1.697 0.005 -0.001 0.017 0.072 0.101 -0.605 0.005
S -1.074 1.417 3.166 0.028 0.014 0.001 -0.505 -0.252 0.926 0.008
O 0.727 1.932 1.350 0.005 -0.020 0.029 -0.042 0.136 -0.516 0.009
C 1.765 1.619 2.257 -0.009 -0.007 0.006 1.447 0.630 0.533 0.007
C 2.096 0.151 2.222 0.033 0.006 0.026 -1.166 -0.170 -1.358 0.037
N 2.459 -0.227 0.842 -0.023 0.001 -0.006 1.256 -0.914 0.649 0.017
C -1.963 -0.431 -0.206 0.023 -0.026 -0.018 -1.399 0.377 1.911 0.038
C -1.761 -1.558 -0.971 0.030 -0.019 -0.001 -0.470 -0.255 0.006 0.005
H 0.382 -3.072 -2.838 -0.015 0.001 0.005 0.143 -0.265 0.083 0.001
H -1.259 -3.596 -2.486 -0.007 0.003 0.019 -0.622 -0.924 0.217 -0.003
H -0.892 -2.578 -3.893 0.025 -0.006 0.004 -0.254 -0.188 -0.130 0.003
H 0.606 -0.360 -3.065 0.016 -0.002 -0.014 -0.190 0.164 0.202 0.003
H 0.244 1.632 -1.634 -0.009 -0.017 0.031 0.140 0.320 -0.008 0.003
H -2.484 2.083 0.783 -0.027 0.022 -0.010 1.325 -0.096 -0.216 0.018
H -1.104 2.869 -0.019 0.016 0.005 0.041 0.371 0.671 -0.651 0.009
H 2.623 2.227 1.901 -0.005 0.033 0.007 -0.502 -0.477 0.181 0.006
H 1.524 1.921 3.280 0.043 -0.021 0.031 -0.229 0.048 -0.217 0.009
H 1.204 -0.384 2.557 0.015 0.018 -0.003 0.050 -0.096 0.227 0.001
H 2.897 -0.060 2.904 0.012 -0.009 0.018 0.505 -0.056 0.193 -0.005
H 1.709 -0.130 0.188 0.000 -0.019 -0.016 -0.639 0.198 -0.094 0.001
H 2.742 -1.218 0.800 0.015 -0.009 -0.022 -0.223 0.806 0.111 0.007
H -2.677 -0.382 0.661 0.026 0.042 0.038 0.659 -0.491 -1.045 0.022
H -2.366 -2.415 -0.744 0.001 0.019 0.023 -0.019 -0.429 -0.057 0.005

Sum of the work: 0.368 eV. Energy above the relaxed shape: 0.373 eV

**OCC/C=C\OCC1CC1**

24
positions, displacements, forces, work
O -0.130 1.838 1.465 -0.031 0.001 -0.016 1.225 -2.460 -1.605 0.007
C -0.407 2.966 0.661 0.036 0.002 -0.032 -2.181 0.580 2.146 0.073
C -1.201 2.586 -0.550 -0.060 -0.009 0.062 2.081 0.256 -2.957 0.155
C -0.211 1.998 -1.675 0.008 0.009 -0.042 -1.386 -2.904 3.406 0.090
C 0.196 0.689 -1.580 0.007 -0.032 0.041 -0.217 1.569 -1.018 0.047
O -0.285 -0.180 -0.591 -0.079 -0.041 0.045 0.766 2.605 -0.746 0.100
C 0.272 -1.438 -0.663 0.010 0.041 0.126 -0.953 -1.824 -4.569 0.330
C -0.151 -2.228 0.468 -0.004 0.033 0.055 -0.036 1.001 0.302 -0.025
C 0.728 -3.273 0.842 -0.011 0.120 -0.011 1.290 -6.988 0.994 0.432
C 0.695 -2.145 1.737 0.018 -0.018 0.077 0.942 1.935 -1.438 0.064
H 0.012 1.007 0.857 0.029 -0.065 -0.045 -0.390 2.375 1.609 0.119
H -1.100 3.544 1.389 0.008 -0.036 0.089 1.114 -0.278 -1.373 0.052
H 0.444 3.611 0.396 -0.008 0.057 -0.076 0.039 -0.447 0.165 0.019
H -1.537 3.493 -1.047 0.053 -0.004 -0.020 -0.590 0.128 0.292 0.019
H -2.008 1.897 -0.369 -0.055 -0.005 0.010 -0.212 -0.110 0.251 -0.007
H 0.166 2.631 -2.417 -0.004 0.018 0.007 0.528 0.650 -0.936 -0.002
H 0.908 0.296 -2.352 0.047 -0.016 0.014 -0.740 -0.065 1.036 0.010
H -0.233 -1.921 -1.683 -0.072 -0.018 0.021 1.262 0.698 2.199 0.029
H 1.359 -1.474 -0.906 0.006 0.000 -0.028 -0.528 0.361 0.717 0.012
H -1.190 -2.398 0.545 0.021 -0.008 0.005 -0.847 -0.006 0.218 0.008
H 0.260 -4.293 1.269 -0.004 -0.018 0.016 0.878 2.452 -1.042 0.032
H 1.652 -3.577 0.284 0.018 0.004 0.006 -0.963 0.823 0.406 0.006
H 0.201 -2.140 2.636 0.037 0.010 0.028 -0.964 -0.335 1.868 -0.007
H 1.522 -1.447 1.673 -0.004 0.014 0.055 -0.116 -0.017 0.075 -0.002

Sum of the work: 1.561 eV. Energy above the relaxed shape: 1.639 eV